A relaxed molecule: computed positions (Å); atoms in the order of the SMILES, hydrogens last

## O=[N+]([O-])C(CO)CO

O1: at (-0.816, 0.235, -1.990)
N2: at (-1.042, 0.780, -0.915)
O3: at (-2.051, 1.400, -0.646)
C4: at (-0.004, 0.666, 0.171)
C5: at (1.305, 0.139, -0.389)
O6: at (1.248, -1.222, -0.776)
C7: at (-0.593, -0.178, 1.297)
O8: at (-1.008, -1.450, 0.870)
H9: at (0.133, 1.686, 0.528)
H10: at (2.048, 0.205, 0.405)
H11: at (1.636, 0.766, -1.218)
H12: at (0.698, -1.246, -1.567)
H13: at (-1.470, 0.324, 1.698)
H14: at (0.165, -0.236, 2.086)
H15: at (-0.250, -1.866, 0.445)